Fish of single atoms of Mg, Mg15, calculated

Start (Å):
Mg 5.52 -0.05 -0.06
Mg 3.77 0.86 -0.01
Mg 1.99 1.68 -0.04
Mg 0.25 2.56 -0.05
Mg -1.16 1.62 -0.09
Mg -2.69 0.40 0.06
Mg -4.12 -0.81 0.10
Mg -5.51 -1.87 -0.01
Mg -5.47 0.02 -0.11
Mg -5.45 1.89 -0.05
Mg -4.18 0.92 0.02
Mg -1.17 -1.76 0.01
Mg 0.18 -2.57 0.02
Mg 2.01 -1.65 -0.03
Mg 3.78 -0.87 -0.03

Relaxed: Mg15
Energy released: 1907 kcal/mol, ±2%

Relaxed positions (Å):
Mg (4.20, 0.97, -1.24); Mg (2.07, 0.59, 0.89); Mg (1.40, 0.22, -2.14); Mg (1.91, 3.06, -0.99); Mg (-0.71, 1.50, -0.21); Mg (-1.77, -0.88, -1.86); Mg (-3.80, -1.01, 2.38); Mg (-4.47, -1.36, -0.66); Mg (-3.51, 1.47, -1.18); Mg (-5.66, 0.87, 0.95); Mg (-2.86, 1.82, 1.80); Mg (-0.88, -0.39, 2.21); Mg (-2.18, -2.77, 0.61); Mg (0.56, -1.93, -0.08); Mg (3.47, -1.79, -0.72)

Heated to 2200 K, 1.5 ps at each temperature: Mg4 and 11 Mg

* * *

Snake of single atoms of O and P, P4O8

Start (Å):
O (-0.08, 0.02, -0.03); O (1.06, 1.61, -0.04); P (2.35, 2.37, -0.01); O (3.75, 1.33, 0.01); O (4.63, -0.27, -0.03); O (5.79, -1.63, -0.01); P (7.29, -2.44, 0.03); O (8.45, -1.00, 0.01); P (9.34, 0.55, 0.00); P (10.49, 2.03, 0.02); O (12.08, 2.18, -0.11); O (13.14, 0.75, -0.01)

Relaxed: P3O4, PO2 and O2 (oxygen)
Energy released: 302 kcal/mol, ±2%

Relaxed positions (Å):
O 3.38 -0.62 0.27
O 3.70 2.66 0.36
P 4.82 3.60 0.37
O 6.28 3.46 0.25
O 3.86 -0.45 -0.83
O 6.50 -1.94 0.63
P 7.54 -2.08 -0.39
O 7.57 -0.72 -1.33
P 7.05 0.77 -0.90
P 8.50 1.50 0.35
O 9.72 0.29 0.39
O 9.40 -0.98 0.65